**Reaction energies, computed (gas phase, 298.15 K, ±4 kJ/mol)**

reaction	ΔH (kJ/mol)	Gibbs energy of reaction (kJ/mol)	log10 K
CC(C)(C)C=CC=CCc1ccccc1 + bromine, BrBr = CC(C)(C)C=CC(Br)C(Br)Cc1ccccc1	-110	-58	10.2